**Calculated interaction energies (gas phase, molecules kept rigid in the shapes that they have in contact, zero with the same shapes far apart, machine-learned potential, ±0.004 eV)**

C=CC#[N+][O-] and C (methane), C···C

distance (Å)	energy (eV)
3.10	-0.022
3.30	-0.064
3.50	-0.073
3.70	-0.068
3.90	-0.058
4.20	-0.042
4.50	-0.030
5.00	-0.016
5.50	-0.009
6.50	-0.003
7.50	-0.002
9.50	0.000

N/C=C/C(=O)O and CC(C)=O (acetone), H···O

distance (Å)	energy (eV)
1.37	-0.123
1.57	-0.378
1.77	-0.433
1.97	-0.406
2.17	-0.350
2.47	-0.263
2.77	-0.192
3.27	-0.114
3.77	-0.070
4.77	-0.029
5.77	-0.014
7.77	-0.005

CC(C)=O (acetone) and C1CCCC1 (cyclopentane), C···C

distance (Å)	energy (eV)
3.15	-0.055
3.35	-0.113
3.55	-0.126
3.75	-0.118
3.95	-0.103
4.25	-0.078
4.55	-0.057
5.05	-0.033
5.55	-0.019
6.55	-0.008
7.55	-0.004
9.55	-0.001

C#CNC(N)=O and Nc1ccccc1 (aniline), H···N

distance (Å)	energy (eV)
1.67	-0.219
1.87	-0.416
2.07	-0.460
2.27	-0.436
2.47	-0.386
2.77	-0.306
3.07	-0.237
3.57	-0.156
4.07	-0.106
5.07	-0.053
6.07	-0.031
8.07	-0.013

CN(C)C (trimethylamine) and NC(N)=O (urea), N···H

distance (Å)	energy (eV)
1.55	-0.161
1.75	-0.371
1.95	-0.418
2.15	-0.393
2.35	-0.340
2.65	-0.255
2.95	-0.184
3.45	-0.104
3.95	-0.060
4.95	-0.022
5.95	-0.008
7.95	-0.002

CC#N (acetonitrile) and Nc1ccccc1 (aniline), C···N

distance (Å)	energy (eV)
2.78	-0.155
2.98	-0.235
3.18	-0.254
3.38	-0.243
3.58	-0.220
3.88	-0.179
4.18	-0.142
4.68	-0.095
5.18	-0.065
6.18	-0.033
7.18	-0.020
9.18	-0.008